# Computed conformers (isolated molecules, atoms numbered as in the SMILES, hydrogens last, machine-learned potential, ±0.004 eV)

## CC(=O)N[C@]1([N+](=O)[O-])CC[C@@H](Cl)O1

conformer: shape, ΔE (eV)
- 1: C1-C2-N4-C5 168°; C2-N4-C5-N6 177°; N4-C5-N6-O7 30°, 0.000
- 2: C1-C2-N4-C5 -163°; C2-N4-C5-N6 58°; N4-C5-N6-O7 25°, 0.013
- 3: C1-C2-N4-C5 171°; C2-N4-C5-N6 -174°; N4-C5-N6-O7 -175°, 0.029
- 4: C1-C2-N4-C5 -165°; C2-N4-C5-N6 62°; N4-C5-N6-O7 26°, 0.044
- 5: C1-C2-N4-C5 -15°; C2-N4-C5-N6 -62°; N4-C5-N6-O7 -47°, 0.189

## CC(=O)N[C@]1([N+](=O)[O-])COCN[C@H]1NC(=O)[C@H](O)P(C)C

- 1: C1-C2-N4-C5 -172°; C2-N4-C5-N6 -49°; N4-C5-N6-O7 -50°; N12-C13-N14-C15 -142°; C13-N14-C15-O16 13°; N4 on C5 equatorial; N6 on C5 axial; N14 on C13 equatorial; hydrogen bond N12-H···O8 2.30 Å; hydrogen bond O18-H···O3 2.00 Å, 0.000
- 2: C1-C2-N4-C5 -168°; C2-N4-C5-N6 62°; N4-C5-N6-O7 10°; N12-C13-N14-C15 -155°; C13-N14-C15-O16 -7°; hydrogen bond N4-H···O16 1.95 Å; hydrogen bond N12-H···O8 2.22 Å; hydrogen bond O18-H···O16 2.04 Å, 0.054
- 3: C1-C2-N4-C5 177°; C2-N4-C5-N6 -47°; N4-C5-N6-O7 -48°; N12-C13-N14-C15 -138°; C13-N14-C15-O16 6°; N4 on C5 equatorial; N6 on C5 axial; N14 on C13 equatorial; hydrogen bond N12-H···O8 2.29 Å, 0.108
- 4: C1-C2-N4-C5 -169°; C2-N4-C5-N6 62°; N4-C5-N6-O7 19°; N12-C13-N14-C15 -152°; C13-N14-C15-O16 -5°; hydrogen bond N4-H···O16 1.88 Å, 0.213
- 5: C1-C2-N4-C5 -174°; C2-N4-C5-N6 -48°; N4-C5-N6-O7 124°; N12-C13-N14-C15 -147°; C13-N14-C15-O16 15°; N4 on C5 equatorial; N6 on C5 axial; N14 on C13 equatorial; hydrogen bond N14-H···O7 2.22 Å; hydrogen bond O18-H···O3 1.99 Å, 0.216

## CC(=O)N[C@]1([N+](=O)[O-])COCN[C@H]1NC(=O)[C@@H](O)P(C)C

- 1: C1-C2-N4-C5 -168°; C2-N4-C5-N6 64°; N4-C5-N6-O7 -176°; N12-C13-N14-C15 -149°; C13-N14-C15-O16 -8°; N4 on C5 equatorial; N6 on C5 axial; N14 on C13 equatorial; hydrogen bond N4-H···O16 1.92 Å; hydrogen bond O18-H···O16 1.98 Å, 0.000
- 2: C1-C2-N4-C5 -169°; C2-N4-C5-N6 62°; N4-C5-N6-O7 -172°; N12-C13-N14-C15 -155°; C13-N14-C15-O16 -7°; hydrogen bond N4-H···O16 1.95 Å; hydrogen bond N12-H···O7 2.24 Å; hydrogen bond O18-H···O16 1.97 Å, 0.036
- 3: C1-C2-N4-C5 -169°; C2-N4-C5-N6 61°; N4-C5-N6-O7 -173°; N12-C13-N14-C15 -156°; C13-N14-C15-O16 -9°; hydrogen bond N4-H···O16 1.90 Å; hydrogen bond N12-H···O7 2.24 Å, 0.109
- 4: C1-C2-N4-C5 -168°; C2-N4-C5-N6 62°; N4-C5-N6-O7 11°; N12-C13-N14-C15 -155°; C13-N14-C15-O16 -6°; hydrogen bond N4-H···O16 1.93 Å; hydrogen bond N12-H···O8 2.23 Å, 0.145
- 5: C1-C2-N4-C5 -171°; C2-N4-C5-N6 63°; N4-C5-N6-O7 20°; N12-C13-N14-C15 -152°; C13-N14-C15-O16 -4°; hydrogen bond N4-H···O16 1.92 Å; hydrogen bond O18-H···O16 1.96 Å, 0.155

## CC(=O)N[C@]1([N+](=O)[O-])COCN[C@@H]1NC(=O)[C@H](O)P(C)C

- 1: C1-C2-N4-C5 173°; C2-N4-C5-N6 101°; N4-C5-N6-O7 115°; N12-C13-N14-C15 144°; C13-N14-C15-O16 12°; N4 on C5 equatorial; N6 on C5 axial; N14 on C13 axial; hydrogen bond N4-H···O16 1.98 Å, 0.000
- 2: C1-C2-N4-C5 -176°; C2-N4-C5-N6 66°; N4-C5-N6-O7 40°; N12-C13-N14-C15 146°; C13-N14-C15-O16 9°; hydrogen bond N4-H···O16 2.01 Å, 0.008
- 3: C1-C2-N4-C5 169°; C2-N4-C5-N6 62°; N4-C5-N6-O7 -150°; N12-C13-N14-C15 66°; C13-N14-C15-O16 -5°; N4 on C5 axial; N6 on C5 equatorial; N14 on C13 equatorial; hydrogen bond N12-H···O16 2.26 Å, 0.055
- 4: C1-C2-N4-C5 -162°; C2-N4-C5-N6 65°; N4-C5-N6-O7 16°; N12-C13-N14-C15 143°; C13-N14-C15-O16 12°; hydrogen bond O18-H···O16 1.98 Å, 0.113
- 5: C1-C2-N4-C5 -178°; C2-N4-C5-N6 70°; N4-C5-N6-O7 40°; N12-C13-N14-C15 149°; C13-N14-C15-O16 -5°; hydrogen bond N4-H···O16 2.10 Å, 0.123